## Computed geometry and vibrations (gas phase, Å, at the energy minimum)

### CO[C@@]1(P(C)C)CCCCCC[C@@H]1C=O, C12H23O2P

Frequencies (harmonic, cm-1): 55, 77, 90, 115, 127, 150, 167, 178, 207, 214, 216, 234, 243, 256, 263, 286, 297, 311, 337, 347, 372, 404, 434, 464, 490, 537, 611, 688, 702, 725, 745, 760, 809, 836, 849, 869, 880, 891, 900, 936, 958, 973, 998, 1012, 1023, 1066, 1094, 1110, 1122, 1137, 1158, 1164, 1180, 1187, 1225, 1232, 1264, 1274, 1285, 1307, 1312, 1314, 1326, 1353, 1376, 1381, 1382, 1390, 1398, 1404, 1423, 1465, 1471, 1476, 1481, 1482, 1486, 1490, 1492, 1494, 1503, 1510, 1513, 1518, 1766, 2966, 3000, 3011, 3020, 3022, 3025, 3031, 3033, 3035, 3036, 3061, 3067, 3070, 3074, 3076, 3079, 3082, 3113, 3121, 3123, 3131, 3134, 3140
Zero-point energy: 210.9 kcal/mol
Entropy at 298.15 K (vibrations below 60 cm^-1 counted as 60): 541.9 J/(mol K)
Rotational constants (GHz): 0.689, 0.460, 0.380

38
C12H23O2P
C 1.7974 0.2157 -2.0064
O 1.6547 -0.6699 -0.9143
C 0.6661 -0.3569 0.0731
P 1.0056 -1.4814 1.5490
C 1.3182 -3.0949 0.7288
C 2.7523 -1.0174 1.8801
C 0.8087 1.0920 0.5943
C 0.0904 2.2479 -0.1274
C -1.3599 2.5813 0.2713
C -2.4735 1.8812 -0.5196
C -2.9611 0.5495 0.0562
C -1.8452 -0.3575 0.5567
C -0.7509 -0.6102 -0.4811
C -0.8864 -1.9523 -1.1646
O -1.8354 -2.6894 -1.0334
H 2.1584 1.1967 -1.6918
H 0.8669 0.3443 -2.5657
H 2.5364 -0.2358 -2.6632
H 0.3849 -3.5737 0.4394
H 1.8024 -3.7389 1.4636
H 1.9679 -2.9897 -0.1389
H 3.1594 -1.7479 2.5791
H 3.3486 -1.0197 0.9684
H 2.8076 -0.0392 2.3539
H 1.8811 1.2964 0.5924
H 0.5089 1.1194 1.6458
H 0.1329 2.1240 -1.2109
H 0.6886 3.1362 0.0861
H -1.4966 2.4157 1.3440
H -1.4811 3.6550 0.1192
H -3.3332 2.5502 -0.5849
H -2.1344 1.7484 -1.5509
H -3.5518 0.0261 -0.6988
H -3.6349 0.7502 0.8921
H -1.4002 0.0819 1.4484
H -2.2630 -1.3150 0.8652
H -0.8693 0.0972 -1.3122
H -0.0605 -2.2194 -1.8434

### CO[C@@]1(P(C)C)CCCCCC[C@H]1C=O, C12H23O2P

Frequencies (harmonic, cm-1): 45, 76, 86, 114, 122, 142, 158, 168, 179, 196, 214, 220, 237, 250, 262, 285, 301, 318, 339, 340, 365, 396, 442, 463, 509, 522, 531, 684, 704, 724, 745, 761, 807, 832, 870, 878, 894, 910, 925, 957, 969, 975, 993, 1016, 1037, 1072, 1114, 1120, 1123, 1137, 1147, 1166, 1174, 1185, 1226, 1233, 1252, 1281, 1290, 1309, 1320, 1333, 1336, 1343, 1371, 1381, 1384, 1391, 1399, 1402, 1415, 1463, 1477, 1478, 1480, 1486, 1489, 1490, 1492, 1494, 1503, 1510, 1523, 1528, 1760, 2968, 3016, 3017, 3024, 3029, 3032, 3033, 3038, 3040, 3042, 3060, 3068, 3074, 3076, 3080, 3083, 3113, 3116, 3119, 3122, 3133, 3135, 3145
Zero-point energy: 211.0 kcal/mol
Entropy at 298.15 K (vibrations below 60 cm^-1 counted as 60): 546.9 J/(mol K)
Rotational constants (GHz): 0.692, 0.451, 0.406

38
C12H23O2P
C 1.2659 -1.9265 -2.2767
O 0.3623 -0.9035 -1.8996
C 0.1869 -0.6934 -0.4927
P -0.6296 -2.2564 0.2531
C -1.7644 -1.5997 1.5457
C -1.8839 -2.6810 -1.0228
C 1.5578 -0.5190 0.1865
C 1.5894 0.1138 1.5859
C 1.7743 1.6394 1.6797
C 0.5171 2.5129 1.5901
C 0.0929 2.9492 0.1863
C 0.1057 1.8406 -0.8608
C -0.6610 0.5812 -0.3983
C -1.9268 0.5102 -1.2132
O -3.0314 0.7009 -0.7558
H 1.0633 -2.8641 -1.7539
H 1.1258 -2.0757 -3.3441
H 2.3027 -1.6407 -2.0921
H -2.4696 -0.8599 1.1696
H -2.3242 -2.4540 1.9284
H -1.2035 -1.1813 2.3796
H -1.3930 -2.9320 -1.9605
H -2.6208 -1.9003 -1.2006
H -2.4064 -3.5699 -0.6671
H 2.2010 0.0627 -0.4781
H 2.0091 -1.5098 0.2542
H 2.4361 -0.3358 2.1064
H 0.7078 -0.1767 2.1624
H 2.5099 1.9614 0.9359
H 2.2309 1.8332 2.6519
H 0.6815 3.4191 2.1756
H -0.3046 1.9929 2.0888
H -0.9074 3.3846 0.2460
H 0.7579 3.7463 -0.1546
H 1.1309 1.5771 -1.1099
H -0.3245 2.2207 -1.7909
H -0.9723 0.7084 0.6360
H -1.7861 0.3249 -2.2905

### COC(=O)[C@@H]1CCC(=O)[C@H]([N+](=O)[O-])C1, C8H11NO5

Frequencies (harmonic, cm-1): 24, 43, 73, 86, 106, 146, 156, 171, 206, 264, 280, 299, 323, 383, 429, 476, 502, 535, 648, 696, 708, 753, 793, 797, 868, 895, 922, 932, 1001, 1016, 1050, 1076, 1105, 1129, 1150, 1174, 1186, 1213, 1227, 1262, 1272, 1287, 1324, 1343, 1355, 1360, 1375, 1404, 1417, 1478, 1481, 1497, 1498, 1508, 1514, 1624, 1797, 1799, 3032, 3033, 3064, 3068, 3069, 3093, 3115, 3127, 3128, 3153, 3186
Zero-point energy: 123.7 kcal/mol
Entropy at 298.15 K (vibrations below 60 cm^-1 counted as 60): 487.7 J/(mol K)
Rotational constants (GHz): 1.229, 0.407, 0.335

25
C8H11NO5
C 1.7461 0.5477 3.5177
O 1.5502 0.3632 2.1088
C 0.4100 0.8847 1.6335
O -0.3887 1.4776 2.3108
C 0.2625 0.6095 0.1538
C -0.8859 1.4157 -0.4377
C -1.0432 1.1305 -1.9336
C -1.1872 -0.3483 -2.1872
O -2.0929 -0.8505 -2.8009
C -0.0704 -1.1788 -1.5538
N -0.3369 -2.6225 -1.8279
O 0.1495 -3.0804 -2.8484
O -1.0346 -3.2298 -1.0343
C 0.0440 -0.8931 -0.0627
H 0.9232 0.1050 4.0720
H 2.6794 0.0490 3.7488
H 1.8056 1.6069 3.7521
H 1.2064 0.8953 -0.3206
H -0.7206 2.4796 -0.2779
H -1.8055 1.1590 0.0893
H -1.9114 1.6324 -2.3537
H -0.1536 1.4773 -2.4679
H 0.8624 -0.9557 -2.0712
H -0.8755 -1.2086 0.4311
H 0.8671 -1.4660 0.3602

### O=C(O)COC(=O)[C@@H](O)Cc1ccccc1, C11H12O5

Frequencies (harmonic, cm-1): 23, 34, 44, 54, 75, 102, 119, 156, 230, 262, 295, 344, 356, 382, 402, 414, 448, 498, 501, 536, 598, 628, 638, 658, 670, 713, 762, 776, 830, 862, 884, 905, 920, 949, 989, 1005, 1008, 1020, 1051, 1057, 1089, 1096, 1132, 1168, 1173, 1200, 1218, 1230, 1249, 1285, 1304, 1321, 1335, 1342, 1365, 1383, 1439, 1458, 1473, 1484, 1491, 1533, 1631, 1654, 1800, 1849, 3039, 3062, 3092, 3114, 3153, 3169, 3182, 3191, 3200, 3208, 3751, 3775
Zero-point energy: 138.4 kcal/mol
Entropy at 298.15 K (vibrations below 60 cm^-1 counted as 60): 516.5 J/(mol K)
Rotational constants (GHz): 0.947, 0.320, 0.274

28
C11H12O5
O -4.0151 1.0067 -0.9305
C -3.1646 1.4209 -1.6635
O -3.3739 1.7938 -2.9379
C -1.7126 1.6314 -1.2994
O -1.4500 1.1792 0.0166
C -1.3925 -0.1562 0.1384
O -1.5247 -0.9236 -0.7793
C -1.1118 -0.5886 1.5591
O -1.1134 -1.9903 1.6213
C 0.2264 -0.0170 2.0508
C 1.3629 -0.3064 1.1096
C 1.9447 -1.5746 1.0595
C 2.9619 -1.8505 0.1535
C 3.4144 -0.8625 -0.7151
C 2.8464 0.4051 -0.6695
C 1.8270 0.6784 0.2370
H -4.3112 1.6517 -3.1201
H -1.4942 2.6958 -1.3100
H -1.0818 1.1212 -2.0242
H -1.9146 -0.1929 2.1874
H -1.2409 -2.3074 0.7188
H 0.4116 -0.4637 3.0276
H 0.1156 1.0585 2.1875
H 1.5913 -2.3440 1.7316
H 3.4029 -2.8371 0.1265
H 4.2079 -1.0778 -1.4166
H 3.1987 1.1817 -1.3341
H 1.3896 1.6681 0.2749